Conformers (computed, gas phase, atoms numbered as in the SMILES, hydrogens last, machine-learned potential, ±0.004 eV)

CC(C)(C)[C@@H]1CC[C@@H](S(C)(=O)=O)CC1:

conformer	shape	ΔE (eV)
1	C1-C2-C5-C6 63°; C7-C8-S9-C10 -62°; C2 on C5 equatorial; S9 on C8 equatorial	0.000
2	C1-C2-C5-C6 -176°; C7-C8-S9-C10 64°; C2 on C5 equatorial; S9 on C8 equatorial	0.009
3	C1-C2-C5-C6 -49°; C7-C8-S9-C10 -58°	0.203
4	C1-C2-C5-C6 73°; C7-C8-S9-C10 70°	0.247
5	C1-C2-C5-C6 -74°; C7-C8-S9-C10 -70°; C2 on C5 axial; S9 on C8 axial	0.280

CC(C)(C)[C@@H]1CC[C@H](S)CC1:

conformer	shape	ΔE (eV)
1	C1-C2-C5-C6 -58°; C7-C8-S9-H27 -63°; C2 on C5 equatorial; S9 on C8 axial	0.000
2	C1-C2-C5-C6 -58°; C7-C8-S9-H27 63°; C2 on C5 equatorial; S9 on C8 axial	0.002
3	C1-C2-C5-C6 172°; C7-C8-S9-H27 -62°; C2 on C5 axial; S9 on C8 equatorial	0.163
4	C1-C2-C5-C6 80°; C7-C8-S9-H27 -180°; C2 on C5 axial; S9 on C8 equatorial	0.171
5	C1-C2-C5-C6 -166°; C7-C8-S9-H27 64°	0.195

CC(C)(C)[C@@H]1CC[C@@H](c2ccc(C#N)cc2)CC1:

conformer	shape	ΔE (eV)
1	C1-C2-C5-C6 63°; C7-C8-C9-C10 -118°; C2 on C5 equatorial; C9 on C8 equatorial	0.000
2	C1-C2-C5-C6 54°; C7-C8-C9-C10 29°	0.273
3	C1-C2-C5-C6 -166°; C7-C8-C9-C10 66°	0.278

CC(C)[C@@H]1CC[C@H](Br)CC1:

conformer	shape	ΔE (eV)
1	C1-C2-C4-C5 59°; C2 on C4 equatorial; Br8 on C7 axial	0.000
2	C1-C2-C4-C5 -180°; C2 on C4 equatorial; Br8 on C7 axial	0.000
3	C1-C2-C4-C5 -66°	0.252
4	C1-C2-C4-C5 -178°	0.252
5	C1-C2-C4-C5 -175°	0.260

CC(C)[C@@H]1CC[C@H]([C@H]2CO2)CC1:

conformer	shape	ΔE (eV)
1	C1-C2-C4-C5 -180°; C6-C7-C8-C9 95°; C2 on C4 equatorial; C8 on C7 axial	0.000
2	C1-C2-C4-C5 -67°; C6-C7-C8-C9 95°; C2 on C4 equatorial; C8 on C7 axial	0.000
3	C1-C2-C4-C5 66°; C6-C7-C8-C9 -148°; C2 on C4 equatorial; C8 on C7 axial	0.045
4	C1-C2-C4-C5 -68°; C6-C7-C8-C9 -6°; C2 on C4 equatorial; C8 on C7 axial	0.061
5	C1-C2-C4-C5 -66°; C6-C7-C8-C9 147°; C2 on C4 equatorial; C8 on C7 axial	0.090

CC(C)[C@@H]1CC[C@@H]([C@H]2CO2)CC1:

conformer	shape	ΔE (eV)
1	C1-C2-C4-C5 -68°; C6-C7-C8-C9 -143°; C2 on C4 equatorial; C8 on C7 equatorial	0.000
2	C1-C2-C4-C5 67°; C6-C7-C8-C9 -18°; C2 on C4 equatorial; C8 on C7 equatorial	0.034
3	C1-C2-C4-C5 178°; C6-C7-C8-C9 98°; C2 on C4 equatorial; C8 on C7 equatorial	0.037
4	C1-C2-C4-C5 -67°; C6-C7-C8-C9 -146°	0.254
5	C1-C2-C4-C5 58°; C6-C7-C8-C9 -146°	0.262